**Bond strengths (calculated, gas phase, 298.15 K, some bonds left out, ±2 kJ/mol)**

C#CC=CCO:

bond: radicals formed | bond dissociation enthalpy (kJ/mol)
C-C: [C]#C + [CH]=CCO | 578.5
C-C: [CH]=CC#C + [CH2]O | 417.5
C-O: C#CC=C[CH2] + [OH] (hydroxyl radical) | 313.2
C-H: [C]#CC=CCO + [H] (hydrogen atom) | 545.5
C-H: C#C[C]=CCO + [H] (hydrogen atom) | 425.6
C-H: C#CC=[C]CO + [H] (hydrogen atom) | 464.8
C-H: C#CC=C[CH]O + [H] (hydrogen atom) | 318.7
O-H: C#CC=CC[O] + [H] (hydrogen atom) | 441.2

CC(N)C(=O)NCCN:

C-C: [CH3] (methyl radical) + N[CH]C(=O)NCCN | 308.9
C-N: C[CH]C(=O)NCCN + [NH2] (amino radical) | 341.6
C-C: C[CH]N + NCCN[C]=O | 342.0
C-N: CC(N)[C]=O + [NH]CCN | 409.2
C-N: CC(N)C([NH])=O + [CH2]CN | 415.4
C-C: [CH2]NC(=O)C(C)N + [CH2]N | 320.0
C-N: [CH2]CNC(=O)C(C)N + [NH2] (amino radical) | 364.9
C-H: [CH2]C(N)C(=O)NCCN + [H] (hydrogen atom) | 428.3
C-H: C[C](N)C(=O)NCCN + [H] (hydrogen atom) | 358.8
N-H: CC([NH])C(=O)NCCN + [H] (hydrogen atom) | 420.1
N-H: CC(N)C(=O)[N]CCN + [H] (hydrogen atom) | 458.5
C-H: CC(N)C(=O)N[CH]CN + [H] (hydrogen atom) | 384.9
C-H: CC(N)C(=O)NC[CH]N + [H] (hydrogen atom) | 379.2
N-H: CC(N)C(=O)NCC[NH] + [H] (hydrogen atom) | 416.4

C=CCC(=NO)C(C)C:

C-C: [CH]=C (vinyl radical) + [CH2]C(=NO)C(C)C | 368.6
C-C: [CH2]C=C (allyl radical) + CC(C)[C]=NO | 339.7
N-O: C=CCC(=[N])C(C)C + [OH] (hydroxyl radical) | 258.2
C-C: C=CC[C]=NO + C[CH]C (isopropyl radical) | 397.3
C-H: [CH]=CCC(=NO)C(C)C + [H] (hydrogen atom) | 464.6
C-H: C=[C]CC(=NO)C(C)C + [H] (hydrogen atom) | 452.8
C-H: C=C[CH]C(=NO)C(C)C + [H] (hydrogen atom) | 359.8
O-H: C=CCC(=N[O])C(C)C + [H] (hydrogen atom) | 354.9
C-H: C=CCC(=NO)[C](C)C + [H] (hydrogen atom) | 373.3
C-H: [CH2]C(C)C(CC=C)=NO + [H] (hydrogen atom) | 425.2

O=CC1=CC2CCC1C2:

C-C: [CH]=O (formyl radical) + [C]1=CC2CCC1C2 | 429.0
C-H: O=[C]C1=CC2CCC1C2 + [H] (hydrogen atom) | 378.3
C-H: O=CC1=[C]C2CCC1C2 + [H] (hydrogen atom) | 478.0
C-H: O=CC1=C[C]2CCC1C2 + [H] (hydrogen atom) | 454.1
C-H: O=CC1=CC2[CH]CC1C2 + [H] (hydrogen atom) | 413.9
C-H: O=CC1=CC2C[CH]C1C2 + [H] (hydrogen atom) | 416.4
C-H: O=CC1=CC2CC[C]1C2 + [H] (hydrogen atom) | 460.8
C-H: O=CC1=CC2[CH]C1CC2 + [H] (hydrogen atom) | 440.0

N#CCS:

C-C: [C]#N + [CH2]S | 463.6
C-S: [CH2]C#N + [SH] (sulfanyl radical) | 269.4
C-H: N#C[CH]S + [H] (hydrogen atom) | 359.4
S-H: N#CC[S] + [H] (hydrogen atom) | 368.3